A relaxed molecule, calculated positions (bohr). Atoms in the order of the SMILES, hydrogens last

atom x y z
F1 1.516 1.209 2.515
C2 0.800 0.734 0.089
C3 -1.327 -0.845 -0.359
N4 0.771 -1.959 -0.662
H5 1.556 2.134 -1.184
H6 -3.317 -1.273 -0.400

Bonds of each atom but hydrogen, with their lengths:
F1: C2 2.574
C2: F1 2.574, C3 2.687, N4 2.796, H5 2.038
C3: C2 2.687, N4 2.395, H6 2.036
N4: C2 2.796, C3 2.395

Double bond: C3=N4

SMILES: F[C@@H]1C=N1